**Computed vibrations of CC(=O)OCC(O)(O)C#N, C5H7NO4 (isolated molecules, harmonic)**

Harmonic vibrations (cm^-1): 46, 50, 86, 140, 160, 205, 262, 293, 310, 348, 416, 471, 495, 508, 605, 614, 641, 698, 750, 861, 969, 1010, 1063, 1076, 1121, 1148, 1178, 1275, 1305, 1369, 1402, 1422, 1464, 1479, 1487, 1492, 1787, 2294, 3070, 3096, 3145, 3172, 3189, 3713, 3820
Zero-point energy: 79.3 kcal/mol
Entropy at 298.15 K (vibrations below 60 cm^-1 counted as 60): 425.9 J/(mol K)
Rotational constants (GHz): 2.311, 0.921, 0.793